Bond dissociation enthalpy by substituent (calculated, isolated molecules, 298.15 K, machine-learned potential, ±0.6 kcal/mol)

substituent	molecule	product	bond dissociation enthalpy (kcal/mol)
methylthio	CSC(NC(=O)c1ccccc1)C(=O)O	CSC([N]C(=O)c1ccccc1)C(=O)O + [H]	106.9
isopropyl	CC(C)C(NC(=O)c1ccccc1)C(=O)O	CC(C)C([N]C(=O)c1ccccc1)C(=O)O + [H]	107.5
acetamido	CC(=O)NC(NC(=O)c1ccccc1)C(=O)O	CC(=O)NC([N]C(=O)c1ccccc1)C(=O)O + [H]	107.5
methyl	CC(NC(=O)c1ccccc1)C(=O)O	CC([N]C(=O)c1ccccc1)C(=O)O + [H]	107.6
ethynyl	C#CC(NC(=O)c1ccccc1)C(=O)O	C#CC([N]C(=O)c1ccccc1)C(=O)O + [H]	107.8
cyclopropyl	O=C(NC(C(=O)O)C1CC1)c1ccccc1	O=C([N]C(C(=O)O)C1CC1)c1ccccc1 + [H]	107.8
tert-butyl	CC(C)(C)C(NC(=O)c1ccccc1)C(=O)O	CC(C)(C)C([N]C(=O)c1ccccc1)C(=O)O + [H]	108.1
ethyl	CCC(NC(=O)c1ccccc1)C(=O)O	CCC([N]C(=O)c1ccccc1)C(=O)O + [H]	108.1
dimethylamino	CN(C)C(NC(=O)c1ccccc1)C(=O)O	CN(C)C([N]C(=O)c1ccccc1)C(=O)O + [H]	108.1
methoxy	COC(NC(=O)c1ccccc1)C(=O)O	COC([N]C(=O)c1ccccc1)C(=O)O + [H]	108.2
fluoro	O=C(NC(F)C(=O)O)c1ccccc1	O=C([N]C(F)C(=O)O)c1ccccc1 + [H]	108.3
vinyl	C=CC(NC(=O)c1ccccc1)C(=O)O	C=CC([N]C(=O)c1ccccc1)C(=O)O + [H]	108.4
chloro	O=C(NC(Cl)C(=O)O)c1ccccc1	O=C([N]C(Cl)C(=O)O)c1ccccc1 + [H]	108.4
H	O=C(O)CNC(=O)c1ccccc1	O=C(O)C[N]C(=O)c1ccccc1 + [H]	108.5
cyano	N#CC(NC(=O)c1ccccc1)C(=O)O	N#CC([N]C(=O)c1ccccc1)C(=O)O + [H]	108.7
bromo	O=C(NC(Br)C(=O)O)c1ccccc1	O=C([N]C(Br)C(=O)O)c1ccccc1 + [H]	108.7
acetoxy	CC(=O)OC(NC(=O)c1ccccc1)C(=O)O	CC(=O)OC([N]C(=O)c1ccccc1)C(=O)O + [H]	109.5
hydroxy	O=C(NC(O)C(=O)O)c1ccccc1	O=C([N]C(O)C(=O)O)c1ccccc1 + [H]	109.5
trifluoromethyl	O=C(NC(C(=O)O)C(F)(F)F)c1ccccc1	O=C([N]C(C(=O)O)C(F)(F)F)c1ccccc1 + [H]	109.6
carboxy	O=C(NC(C(=O)O)C(=O)O)c1ccccc1	O=C([N]C(C(=O)O)C(=O)O)c1ccccc1 + [H]	109.6
mercapto	O=C(NC(S)C(=O)O)c1ccccc1	O=C([N]C(S)C(=O)O)c1ccccc1 + [H]	109.6
amino	NC(NC(=O)c1ccccc1)C(=O)O	NC([N]C(=O)c1ccccc1)C(=O)O + [H]	109.8
carbamoyl	NC(=O)C(NC(=O)c1ccccc1)C(=O)O	NC(=O)C([N]C(=O)c1ccccc1)C(=O)O + [H]	110.3
hydroxymethyl	O=C(NC(CO)C(=O)O)c1ccccc1	O=C([N]C(CO)C(=O)O)c1ccccc1 + [H]	110.6
methylsulfonyl	CS(=O)(=O)C(NC(=O)c1ccccc1)C(=O)O	CS(=O)(=O)C([N]C(=O)c1ccccc1)C(=O)O + [H]	110.6
acetyl	CC(=O)C(NC(=O)c1ccccc1)C(=O)O	CC(=O)C([N]C(=O)c1ccccc1)C(=O)O + [H]	110.9
formyl	O=CC(NC(=O)c1ccccc1)C(=O)O	O=CC([N]C(=O)c1ccccc1)C(=O)O + [H]	111.3
nitro	O=C(NC(C(=O)O)[N+](=O)[O-])c1ccccc1	O=C([N]C(C(=O)O)[N+](=O)[O-])c1ccccc1 + [H]	111.4
methoxycarbonyl	COC(=O)C(NC(=O)c1ccccc1)C(=O)O	COC(=O)C([N]C(=O)c1ccccc1)C(=O)O + [H]	111.9
aminomethyl	NCC(NC(=O)c1ccccc1)C(=O)O	NCC([N]C(=O)c1ccccc1)C(=O)O + [H]	112.7

substituent	molecule	product	bond dissociation enthalpy (kcal/mol)
vinyl	C=CC(O)(O)CCl	C=C[C](O)CCl + [OH]	84.4
4-nitrophenyl	O=[N+]([O-])c1ccc(C(O)(O)CCl)cc1	O=[N+]([O-])c1ccc([C](O)CCl)cc1 + [OH]	86.9
4-pyridyl	OC(O)(CCl)c1ccncc1	[OH] + O[C](CCl)c1ccncc1	88.1
difluoromethyl	OC(O)(CCl)C(F)F	[OH] + O[C](CCl)C(F)F	97.1
H	OC(O)CCl	[OH] + O[CH]CCl	97.6
dimethylamino	CN(C)C(O)(O)CCl	CN(C)[C](O)CCl + [OH]	99.0

substituent	molecule	product	bond dissociation enthalpy (kcal/mol)
4-fluorophenyl	N#CC(CC=O)c1ccc(F)cc1	N#C[CH]c1ccc(F)cc1 + [CH2]C=O	63.9
mercapto	N#CC(S)CC=O	N#C[CH]S + [CH2]C=O	68.0
hydroxy	N#CC(O)CC=O	N#C[CH]O + [CH2]C=O	71.6
methyl	CC(C#N)CC=O	C[CH]C#N + [CH2]C=O	74.0
isopropyl	CC(C)C(C#N)CC=O	CC(C)[CH]C#N + [CH2]C=O	74.7
H	N#CCCC=O	[CH2]C#N + [CH2]C=O	76.1
difluoromethyl	N#CC(CC=O)C(F)F	N#C[CH]C(F)F + [CH2]C=O	77.0
methylsulfonyl	CS(=O)(=O)C(C#N)CC=O	CS(=O)(=O)[CH]C#N + [CH2]C=O	78.3